Isomers of C9H17BO2, computed (isolated molecules, 298.15 K, from a machine-learned potential, ±0.01 eV):

isomer: relative enthalpy (eV)
OB(O)[C@H]1CC[C@@H](C2CCC2)C1: 0.000
OB(O)[C@H]1CC[C@H](C2CCC2)C1: 0.005